Effects of one substituent (calculated, isolated molecules, 298.15 K, machine-learned potential, ±0.6 kcal/mol)

**Bond dissociation enthalpy**

substituent: molecule, product, bond dissociation enthalpy (kcal/mol)
- acetamido: CC(=O)Nc1nc2ccc(C(C)(C)C)cc2[nH]1, CC(=O)NC1=Nc2ccc(C(C)(C)C)cc2[N]1 + [H], 94.2
- ethynyl: C#Cc1nc2ccc(C(C)(C)C)cc2[nH]1, C#CC1=Nc2ccc(C(C)(C)C)cc2[N]1 + [H], 97.9
- methoxycarbonyl: COC(=O)c1nc2ccc(C(C)(C)C)cc2[nH]1, COC(=O)C1=Nc2ccc(C(C)(C)C)cc2[N]1 + [H], 103.7
- acetyl: CC(=O)c1nc2ccc(C(C)(C)C)cc2[nH]1, CC(=O)C1=Nc2ccc(C(C)(C)C)cc2[N]1 + [H], 104.5
- amino: CC(C)(C)c1ccc2nc(N)[nH]c2c1, CC(C)(C)c1ccc2c(c1)[N]C(N)=N2 + [H], 85.7

**Deprotonation enthalpy**

substituent: molecule, product, deprotonation enthalpy (kcal/mol)
- 4-nitrophenyl: O=C(CBr)Cc1ccc([N+](=O)[O-])cc1, O=C([CH-]c1ccc([N+](=O)[O-])cc1)CBr, 326.7
- amino: NCC(=O)CBr, N[CH-]C(=O)CBr, 353.4
- formyl: O=CCC(=O)CBr, O=C[CH-]C(=O)CBr, 330.8
- hydroxy: O=C(CO)CBr, O=C([CH-]O)CBr, 349.2
- 4-methoxyphenyl: COc1ccc(CC(=O)CBr)cc1, COc1ccc([CH-]C(=O)CBr)cc1, 343.8

**Exchange of bromine for amino with N**

substituent: molecule, product, reaction enthalpy (kcal/mol)
- methyl: CCC(Br)CF, CCC(N)CF + Br, 4.3
- hydroxymethyl: OCCC(Br)CF, NC(CF)CCO + Br, 2.0
- H: CC(Br)CF, CC(N)CF + Br, 3.7
- propargyl: C#CCCC(Br)CF, C#CCCC(N)CF + Br, 5.0
- trifluoromethoxy: FCC(Br)COC(F)(F)F, NC(CF)COC(F)(F)F + Br, 1.7